**Calculated tautomers (gas phase, 298.15 K, ±1.4 kJ/mol)**

| tautomer A | tautomer B | ΔH (A to B) (kJ/mol) | ΔG (A to B) (kJ/mol) |
| --- | --- | --- | --- |
| CC(=O)NC=CN | CC(O)=NC=CN | 41 | 39 |
| CC(=O)NC=CN | CC(O)=NCC=N | 54 | 57 |
| CC(=O)NC=CN | C=C(O)NC=CN | 103 | 102 |
| CC(=O)NC=CN | CC(=O)NCC=N | -3 | -6 |
| O=C1CC1c1cccs1 | OC1=CC1c1cccs1 | 86 | 85 |
| O=C1CC1c1cccs1 | OC1=C(c2cccs2)C1 | 75 | 73 |